Dumbbell cut from diamond, C16H20, heated, 1.5 ps at each temperature, computed

temperature (K)  bonds left from before heating  pieces  outcome
300              100%                            1       holds its shape
700              100%                            1       holds its shape
1100             100%                            1       holds its shape
1600             100%                            1       holds its shape
2200             100%                            1       holds its shape

Relaxed (Å):
C 1.01 0.94 0.92
C 1.86 -0.06 1.68
C 1.87 1.69 -0.08
C 2.69 -0.98 0.78
C 2.71 0.79 -0.99
C 2.97 0.59 2.51
C 2.99 2.52 0.58
C 3.48 -1.73 1.85
C 3.61 -0.10 -0.10
C 3.51 1.85 -1.73
C 3.68 1.65 1.65
C 4.07 -0.55 2.65
C 4.57 0.77 0.78
C 4.09 2.65 -0.55
C 5.28 -0.05 1.83
C 5.29 1.82 -0.04
H 0.20 0.42 0.39
H 0.53 1.64 1.61
H 1.22 -0.68 2.32
H 1.24 2.34 -0.70
H 2.08 -1.63 0.15
H 2.10 0.16 -1.64
H 2.62 0.97 3.47
H 2.64 3.48 0.96
H 4.26 -2.38 1.46
H 2.80 -2.34 2.45
H 4.22 -0.75 -0.74
H 4.29 1.45 -2.38
H 2.84 2.46 -2.35
H 4.32 2.27 2.28
H 4.31 -0.80 3.68
H 4.35 3.67 -0.80
H 5.93 0.60 2.42
H 5.88 -0.88 1.46
H 5.95 2.40 0.62
H 5.90 1.44 -0.86